## Computed electron affinities of radicals (gas phase, 298.15 K, from a machine-learned potential, ±2 kJ/mol)

radical: anion, electron affinity (kJ/mol)
[CH2]C(=O)c1cc[nH]n1: [CH2-]C(=O)c1cc[nH]n1, 172.8
C#CCC=COC([CH2])=O: C#CCC=COC([CH2-])=O, 218.2
CSN1CCOC([S])C1: CSN1CCOC([S-])C1, 234.2
CC(=O)[C]1CN1C(=O)O: CC(=O)[C-]1CN1C(=O)O, 234.2
[CH2]C(=O)C1CN1C(=O)O: [CH2-]C(=O)C1CN1C(=O)O, 245.2
[C]#CCC=COC(C)=O: [C-]#CCC=COC(C)=O, 299.8
[C]#CCSCC(C)C: [C-]#CCSCC(C)C, 317.3
CC(=O)C1CN1C([O])=O: CC(=O)C1CN1C(=O)[O-], 379.0